# Enthalpies of isomers (computed, gas phase, 298.15 K)

## C16H23NO2S (±0.3 kcal/mol)

isomer: enthalpy above the lowest of these (kcal/mol)
C[C@H](C#C[C@@H]1CC[C@]2(/C=N/O)C[C@H]12)O[C@@H]1CCCSC1: 0.0
C[C@H](C#C[C@H]1CC[C@@]2(/C=N\O)C[C@@H]12)O[C@H]1CCCSC1: 1.8
C[C@H](C#C[C@@H]1CC[C@]2(/C=N/O)C[C@H]12)O[C@H]1CCCSC1: 3.0

## C14H24N6O4 (±0.3 kcal/mol)

COc1nc(/N=C/N2CCC(NO)CC2)c(N(C)C)nc1OCO: 0.0
COc1nc(/N=C\N2CCC(NO)CC2)c(N(C)C)nc1OCO: 5.9

## C13H20N6O4 (±1 kcal/mol)

CN(C1CCNCC1)[C@H](COC(=O)O)c1cnc(C(N)=O)nn1: 0.0
CC(=O)N[C@]1(/C=N/c2cnon2)[C@@H](NCO)CCCN1C(C)=O: 32.1
CC(=O)NCC(C)(C)CN(C)c1nncnc1C(=O)O/C=N\O: 38.9
O=C(Nc1cnon1)[C@]1([N+](=O)[O-])CNCC[C@@H]2NCCCC[C@H]21: 99.3

## C20H22N2O2 (±1 kcal/mol)

c1ccc2cc(CCC[C@@H]3C[C@H](COc4ncon4)C3)ccc2c1: 0.0
C#Cc1cccc(C(=O)c2ccc(C)c(CN)n2)c1OCC(C)C: 3.9

## C12H17NO (±0.6 kcal/mol)

CCCN(C=O)Cc1ccc(C)cc1: 0.0
CC(C)CN(C=O)Cc1ccccc1: 0.4
O[C@H]1CCC[C@@H](Cc2ccccc2)N1: 1.3
CCCOC(=N)Cc1ccc(C)cc1: 6.6
OC[C@H]1CCC[C@@H](c2ccccc2)N1: 6.9
CC(C)COC(=N)Cc1ccccc1: 7.4
CCCC(=N)OCCc1ccccc1: 9.8
CO[C@H]1CCC[C@H](c2ccccc2)N1: 12.5
COC1CCN(c2ccccc2)CC1: 22.2
Nc1ccc(COCC2CCC2)cc1: 33.5
Cc1ccc([C@H](CC(C)C)N=O)cc1: 51.5
CC(C)(C)C[C@H](N=O)c1ccccc1: 53.3

## C9H13NO (±0.2 kcal/mol)

CC(=O)C[C@H]1CC[C@@H]1CC#N: 0.0
CC(=O)C[C@H]1CC[C@H]1CC#N: 1.6